Calculated isomers of C6H10N2O (isolated molecules, 298.15 K, ±1.7 kJ/mol):

isomer: relative enthalpy (kJ/mol)
C#CN1CCN(O)CC1: 338.6
CCC[C@H](CC#N)N=O: 202.6
C#CCOC(=N)CCN: 189.4
CN(C)c1cocc1N: 97.4
CC#C[C@H](N)CC(N)=O: 64.0
C=CC[C@H]1NC(=O)[C@@H]1N: 60.9
C=CN[C@H](C=C)C(N)=O: 37.5
C=CNC(=O)NC(=C)C: 0.0